**Molecules heated until they break, 1.5 ps at each temperature, calculated**

SMILES                                                                                                                       first breaks at (K)  bonds broken                            pieces
[SiH3]SSC1CCC1SS[SiH3]                                                                                                       4000                 C–C, C–S, Si–H and S–S                  C4H9S2Si, SiH2S and HS
ClOc1cc2ccc3c(OCl)ccc4ccc(c1OCl)c2c43                                                                                        1800                 2 Cl–O                                  C16H7Cl2O3 and Cl
O=C(O)c1ccc(BP[SiH]2O[SiH2]O[SiH](PBc3ccc(C(=O)O)cc3)O2)cc1                                                                  4000                 B–H, B–P, C–H, 2 O–Si, P–Si and 3 Si–H  C7H9BO4PSi2, C7H6BO2 and PSiH3O
C1CC1[SiH]1O[Si](C2CC2)(C2CC2)O[Si](C2CC2)(C2CC2)O1                                                                          4000                 4 C–C, 3 C–H and C–Si                   C15H25O3Si3 and H
C=CC(F)(F)NC(=O)NN1BNBN(NC(=O)NC(F)(F)C=C)B1                                                                                 3200                 2 C–N                                   C4H10B3F2N6O, C3H3F2 and CHNO
C[SiH2]SSC1CC(C(=O)PC(C)C)C1C=O                                                                                              2500                 C–C and C–P                             C6H11OS2Si, C3H8P and CO (carbon monoxide)
CC(C)(C#N)/C=C/Cc1c(NC(F)(F)C(F)F)c(C(F)(F)F)c(C(C)(C)C(=O)OCC23CC4CC(CC(C4)C2)C3)c(C(=O)C#CC(C)(C)C(F)(F)F)c1C(C)(C)[SiH3]  3200                 2 C–C                                   C23H18F10N2O, C15H23O2 and C3H9Si
CC(C)(P)C#CS(=O)(=O)C#CC(C)(C)P                                                                                              3200                 C–H, C–P and 2 C–S                      C5H9P, C5H7P and SO2
ClNNC=CC12CC(C=CNNCl)(C1)C2                                                                                                  1800                 2 Cl–N, 2 C–C and 2 N–H                 C9H12N4 and 2 HCl
C#CN=N[Si](ONNNNF)(C(=O)/C=C/N)C(F)(F)C(N)(F)F                                                                               1000                 F–N, 2 N–H, N–N and N–O                 C7H8F4N4O2Si, H2N2, N2 and HF
CC(C)(BC1CCC1N=NSSBr)c1ccccc1                                                                                                1800                 B–C, C–N and N–S                        C13H18B, S2Br and N2 (nitrogen)
O=Cc1ccc2ccc3ccc(NNPC(=O)C4CCCCC4)c4ccc1c2c34                                                                                2500                 C–P                                     C17H12N2OP and C7H11O

| SMILES | first breaks at (K) | bonds broken | pieces |
| --- | --- | --- | --- |
| O=C(OP)C1CC12CC2C(=O)OC(F)(F)F | 3200 | 3 C–C | C5H3F3O2 and C3H5O2P |
| O=CO/N=N/c1ccc(-c2ccc3ccc4c(-c5ccc(/N=N/OC=O)cc5)cc(-c5ccc(/N=N/OC=O)cc5)c5ccc2c3c45)cc1 | 1800 | C–H, C–N and 3 N–O | C34H18N4, CH2O2, 2 CHO2 and N2 (nitrogen) |
| ONc1ccc2ccc3ccc(NO)c4ccc1c2c34 | 4000 | 2 N–O | C16H10N2 and 2 HO |
| CC(C)(N)C12CC(N=NPC(F)(F)F)(C1)C2 | 1800 | C–N and N–P | C8H14N, CHF3P and N2 (nitrogen) |